Calculated positions (pm), relaxed molecules. Atoms in no particular order

atom x y z
S1 -63.5 220.2 -114.0
C2 -30.1 180.1 59.2
C3 87.4 88.8 82.8
C4 -240.6 -156.0 -155.2
C5 186.4 -95.9 204.5
C6 -221.6 -99.8 -17.1
H7 -96.8 71.8 -290.4
C8 -94.9 55.6 -182.5
H9 -311.0 53.2 -148.8
H10 -158.1 -210.8 -198.1
H11 177.6 -173.6 279.1
C12 206.9 103.8 12.4
C13 314.9 20.1 37.8
H14 -12.6 277.3 105.5
H15 -119.8 138.2 104.8
H16 -9.5 -8.9 -160.5
H17 -126.3 -117.8 30.5
H18 -338.6 -192.0 -182.7
C19 -222.7 -8.0 -136.1
C20 305.0 -80.2 133.8
H21 388.9 -145.5 153.0
H22 -306.6 -98.3 49.5
H23 -13.8 -24.5 234.1
H24 214.1 180.7 -63.3
H25 406.8 33.0 -17.6
C26 78.5 -11.9 178.9

SMILES: c1ccc(CSCC2CC2)cc1

atom x y z
H1 44.3 82.5 142.5
H2 -71.2 175.1 -128.2
H3 34.6 -174.1 168.5
H4 -116.1 -270.5 -27.7
C5 -3.7 190.1 -45.2
N6 -53.7 -105.2 -118.7
C7 133.2 131.8 -54.3
H8 159.3 77.0 -143.8
H9 -127.4 -106.1 180.5
H10 214.8 184.6 -7.4
H11 -30.6 -37.4 -190.9
C12 -58.1 -156.9 112.5
O13 -112.3 -278.0 68.9
C14 -27.3 -63.4 -1.4
C15 30.8 67.6 36.2
H16 -16.4 282.9 8.3

SMILES: N=C(CO)C1CC1

atom x y z
H1 -84.5 -313.9 178.4
H2 247.4 -119.3 287.4
H3 -170.8 111.2 -106.7
H4 -210.0 -102.7 -202.6
H5 -86.6 -42.6 -290.5
O6 88.0 -223.9 221.5
C7 -46.5 -212.3 183.1
H8 -42.5 -198.3 -30.0
H9 -16.0 284.5 -23.1
C10 -93.9 33.5 -101.9
N11 -112.9 -74.8 -198.3
H12 134.4 220.2 -287.7
C13 47.4 212.8 -224.2
C14 146.6 -98.8 252.5
H15 163.6 260.3 -40.7
H16 90.0 -47.4 330.4
H17 -103.0 -153.5 255.8
H18 151.4 -33.9 164.8
O19 -123.5 56.1 134.6
C20 64.7 236.9 -76.8
H21 123.4 29.2 -125.9
N22 -64.1 -149.0 55.3
C23 40.0 98.2 -127.0
C24 -97.1 -18.1 41.6
H25 -45.1 245.2 -269.5

SMILES: COCNC(=O)[C@H](N)C1CC1

atom x y z
C1 9.3 -248.4 -150.0
H2 119.5 101.9 155.7
C3 -110.7 290.4 -175.3
H4 86.7 298.1 17.7
H5 -122.7 -146.6 205.9
O6 -77.5 37.4 140.3
H7 41.3 -93.9 248.5
O8 -63.7 -190.1 -51.4
C9 4.3 230.1 32.9
H10 235.3 -195.5 80.2
N11 -96.1 315.1 -287.2
C12 -34.0 -95.5 169.4
H13 -194.0 174.4 -22.8
H14 -176.5 345.3 13.9
C15 147.7 -204.4 18.3
H16 218.4 -302.6 -172.1
C17 22.4 -163.7 50.8
C18 139.2 -260.2 -113.2
C19 -127.3 259.9 -32.9
C20 23.4 123.5 110.2
H21 -44.8 -274.9 -239.0

SMILES: N#CC/C=C\OCc1ccco1

atom x y z
H1 -314.1 287.4 56.6
C2 -254.1 127.0 -68.5
N3 -133.7 67.9 -39.2
H4 -200.5 -120.4 -91.6
H5 29.4 -179.0 236.2
O6 110.2 46.5 97.0
H7 -59.6 122.7 0.8
H8 -163.4 320.6 -30.1
C9 218.3 -29.0 -97.1
H10 64.0 125.5 275.8
C11 129.1 -72.3 19.5
C12 257.4 -142.9 -179.6
C13 0.3 -133.7 -27.5
H14 163.9 43.8 -157.7
O15 -348.1 64.7 -113.8
C16 288.8 -238.9 -245.1
H17 -319.3 323.2 -115.7
C18 -113.2 -68.7 -54.7
C19 -261.5 274.3 -37.9
H20 306.9 20.2 -57.0
H21 316.6 -322.7 -304.1
H22 1.9 -240.2 -45.7
C23 30.7 -83.1 285.3
C24 66.4 30.1 225.1
H25 -0.4 -78.0 388.4
H26 184.1 -144.4 80.6

SMILES: C#CC[C@H](/C=C\NC(C)=O)OC=C

atom x y z
F1 66.3 303.5 -269.4
C2 94.6 -87.8 -6.5
H3 -26.5 276.4 -42.5
C4 7.9 174.5 -32.1
O5 -280.1 -129.5 95.2
H6 -248.6 -73.7 23.6
H7 -211.4 -272.7 218.0
C8 143.9 -8.5 -109.2
H9 -91.2 -66.0 275.4
C10 1.9 -37.6 84.9
H11 247.0 264.6 -198.9
C12 -55.6 -126.3 191.9
H13 128.8 -190.1 2.9
C14 -171.8 -209.6 138.6
H15 -112.7 134.7 140.6
C16 157.3 210.8 -229.8
H17 -136.6 -274.5 57.9
H18 215.4 -48.7 -179.5
C19 -40.9 94.4 70.6
F20 190.2 137.1 -339.1
C21 100.3 123.1 -122.4
H22 21.4 -193.9 229.6

SMILES: OCCc1ccc(C(F)F)cc1

atom x y z
H1 -353.6 -125.3 -30.0
H2 -40.0 136.4 -142.6
H3 -0.2 -148.6 106.9
C4 86.3 -84.0 95.7
C5 -44.9 82.6 -48.0
H6 80.2 -80.9 -114.6
C7 -167.2 3.2 -41.7
C8 -265.5 -66.1 -35.5
Cl9 89.3 25.2 236.7
O10 196.7 183.5 -72.6
H11 177.8 -142.4 98.8
N12 207.9 65.8 -49.8
H13 -44.6 157.3 31.2
C14 77.5 -6.6 -34.4

SMILES: C#CC[C@H](CCl)N=O

atom x y z
O1 -152.6 285.2 192.1
O2 -84.6 -37.0 160.1
H3 -43.9 -265.9 33.4
C4 -4.3 8.8 53.4
N5 -50.5 229.8 156.9
H6 -43.5 -116.9 193.9
H7 120.5 -227.4 -20.4
H8 18.6 78.7 -221.1
C9 14.9 -221.0 -46.4
C10 -52.7 152.0 29.7
C11 51.3 -21.4 -192.7
H12 35.7 -86.1 -278.8
O13 56.3 234.3 217.6
H14 146.3 72.6 152.7
H15 -1.7 -280.2 -136.2
H16 -155.3 153.7 -5.1
H17 -132.4 -73.0 -93.3
O18 131.1 3.7 86.7
H19 13.6 204.2 -38.5
C20 -25.1 -76.2 -72.6
H21 158.0 -17.9 -171.3

SMILES: CC(C)C(O)(O)C[N+](=O)[O-]